**Bonds broken and formed, computed (gas phase, 298.15 K, bond dissociation enthalpies in kJ/mol, machine-learned potential, ±2 kJ/mol)**

FC(F)(F)C1CO1 (trifluoromethyloxirane) + BrBr (bromine) -> Br (hydrogen bromide) + FC(F)(F)C1OC1Br
Broken: H-C in FC(F)(F)C1CO1 (trifluoromethyloxirane) 440, Br-Br in BrBr (bromine) 192
Formed: H-Br in Br (hydrogen bromide) 365, C-Br in FC(F)(F)C1OC1Br 308
ΔH = 632 - 673 = -41 kJ/mol

CCC(=O)C1CC1 + N (ammonia) -> CN (methylamine) + CC(=O)C1CC1 (acetylcyclopropane)
Broken: C-C in CCC(=O)C1CC1 354, N-H in N (ammonia) 449
Formed: C-N in CN (methylamine) 352, C-H in CC(=O)C1CC1 (acetylcyclopropane) 403
ΔH = 803 - 755 = 48 kJ/mol

CCCC(O)CF + C (methane) -> CC(O)CF + CCC (propane)
Broken: C-C in CCCC(O)CF 364, C-H in C (methane) 438
Formed: C-C in CC(O)CF 367, C-H in CCC (propane) 424
ΔH = 802 - 791 = 11 kJ/mol

NC(S)C(=O)OCCl + N (ammonia) -> NC(=O)C(N)S + OCCl
Broken: C-O in NC(S)C(=O)OCCl 406, N-H in N (ammonia) 449
Formed: C-N in NC(=O)C(N)S 423, O-H in OCCl 440
ΔH = 855 - 863 = -8 kJ/mol